# Reaction thermochemistry, computed (isolated molecules, 298.15 K, ±0.7 kcal/mol)

reaction	type	reaction enthalpy (kcal/mol)	ΔG (kcal/mol)
CC(C)c1cccnc1 (3-isopropylpyridine) → c1cncc(C2CC2)c1 (3-cyclopropylpyridine) + [H][H] (hydrogen)	reverse of the opening of the three-membered ring with hydrogen	36.7	28.8
ClC1CC1c1cccnc1 + Cl (hydrogen chloride) → c1cncc(C2CC2)c1 (3-cyclopropylpyridine) + ClCl (chlorine)	reverse of the chlorination of a saturated carbon	27.0	26.7
O=[N+]([O-])c1ccc(C2CC2)cn1 + O (water) → c1cncc(C2CC2)c1 (3-cyclopropylpyridine) + O[N+](=O)[O-] (nitric acid)	reverse of the nitration of the aromatic ring with nitric acid	29.5	28.1
Clc1ncccc1C1CC1 + Cl (hydrogen chloride) → c1cncc(C2CC2)c1 (3-cyclopropylpyridine) + ClCl (chlorine)	reverse of the chlorination of the aromatic ring	30.5	30.0
O=[N+]([O-])c1ccc(C2CCC2)cn1 + O (water) → c1cncc(C2CCC2)c1 (3-cyclobutylpyridine) + O[N+](=O)[O-] (nitric acid)	reverse of the nitration of the aromatic ring with nitric acid	29.3	28.0
CCCCc1cccnc1 → c1cncc(C2CCC2)c1 (3-cyclobutylpyridine) + [H][H] (hydrogen)	reverse of the opening of the four-membered ring with hydrogen	34.0	27.0
O=[N+]([O-])c1ccncc1C1CCC1 + O (water) → c1cncc(C2CCC2)c1 (3-cyclobutylpyridine) + O[N+](=O)[O-] (nitric acid)	reverse of the nitration of the aromatic ring with nitric acid	26.8	25.1
Clc1ccc(C2CCC2)cn1 + Cl (hydrogen chloride) → c1cncc(C2CCC2)c1 (3-cyclobutylpyridine) + ClCl (chlorine)	reverse of the chlorination of the aromatic ring	30.9	30.4
OCC(O)c1cccnc1 → c1cncc(C2CO2)c1 (3-oxiranylpyridine) + O (water)	reverse of the opening of the epoxide with water	21.8	11.2
O=[N+]([O-])c1cncc(C2CO2)c1 + O (water) → c1cncc(C2CO2)c1 (3-oxiranylpyridine) + O[N+](=O)[O-] (nitric acid)	reverse of the nitration of the aromatic ring with nitric acid	27.9	26.6
O=[N+]([O-])c1ccc(C2CO2)cn1 + O (water) → c1cncc(C2CO2)c1 (3-oxiranylpyridine) + O[N+](=O)[O-] (nitric acid)	reverse of the nitration of the aromatic ring with nitric acid	28.5	27.2
ClC1OC1c1cccnc1 + Cl (hydrogen chloride) → c1cncc(C2CO2)c1 (3-oxiranylpyridine) + ClCl (chlorine)	reverse of the chlorination of a saturated carbon	30.5	30.0
Clc1ccc(Cc2ccc(Br)[nH]2)cc1 + Cl (hydrogen chloride) → Brc1ccc(Cc2ccccc2)[nH]1 + ClCl (chlorine)	reverse of the chlorination of the aromatic ring	29.2	28.5
Clc1ccccc1Cc1ccc(Br)[nH]1 + Cl (hydrogen chloride) → Brc1ccc(Cc2ccccc2)[nH]1 + ClCl (chlorine)	reverse of the chlorination of the aromatic ring	30.2	29.2
ClC(c1ccccc1)c1ccc(Br)[nH]1 + Cl (hydrogen chloride) → Brc1ccc(Cc2ccccc2)[nH]1 + ClCl (chlorine)	reverse of the chlorination of a saturated carbon	28.0	27.3
Clc1ccc(Cc2ccccc2)[nH]1 + Br (hydrogen bromide) → Brc1ccc(Cc2ccccc2)[nH]1 + Cl (hydrogen chloride)	reverse of the exchange of bromine for chlorine	-1.2	-1.1
Clc1ccc(Br)[nH]1 + Cl (hydrogen chloride) → Brc1ccc[nH]1 + ClCl (chlorine)	reverse of the chlorination of the aromatic ring	26.4	26.1
O=[N+]([O-])c1cc[nH]c1Br + O (water) → Brc1ccc[nH]1 + O[N+](=O)[O-] (nitric acid)	reverse of the nitration of the aromatic ring with nitric acid	27.5	26.1
Clc1ccc[nH]1 + Br (hydrogen bromide) → Brc1ccc[nH]1 + Cl (hydrogen chloride)	reverse of the exchange of bromine for chlorine	-1.2	-1.2
Clc1c[nH]c(Br)c1 + Cl (hydrogen chloride) → Brc1ccc[nH]1 + ClCl (chlorine)	reverse of the chlorination of the aromatic ring	26.6	26.3
C=CCc1ccc(CC#N)[nH]1 → C#CCc1ccc(CC#N)[nH]1 + [H][H] (hydrogen)	reverse of the hydrogenation of the C#C bond to C=C	41.3	32.5
C#CCc1[nH]c(CC#N)cc1Cl + Cl (hydrogen chloride) → C#CCc1ccc(CC#N)[nH]1 + ClCl (chlorine)	reverse of the chlorination of the aromatic ring	28.1	27.6
C#CCc1ccc(C(Cl)C#N)[nH]1 + Cl (hydrogen chloride) → C#CCc1ccc(CC#N)[nH]1 + ClCl (chlorine)	reverse of the chlorination of a saturated carbon	23.9	23.3
C#CCc1cc([N+](=O)[O-])c(CC#N)[nH]1 + O (water) → C#CCc1ccc(CC#N)[nH]1 + O[N+](=O)[O-] (nitric acid)	reverse of the nitration of the aromatic ring with nitric acid	32.5	30.7
C#C (acetylene) + CCc1ccc(P(C)C)[nH]1 → C#CCc1ccc(P(C)C)[nH]1 + C (methane)	reverse of the exchange of groups with methane	-6.6	-6.4
C#CCc1[nH]c(P(C)C)cc1Cl + Cl (hydrogen chloride) → C#CCc1ccc(P(C)C)[nH]1 + ClCl (chlorine)	reverse of the chlorination of the aromatic ring	28.7	28.3
C#CCc1cc([N+](=O)[O-])c(P(C)C)[nH]1 + O (water) → C#CCc1ccc(P(C)C)[nH]1 + O[N+](=O)[O-] (nitric acid)	reverse of the nitration of the aromatic ring with nitric acid	31.6	29.4
C#CC (propyne) + Cc1ccc(P(C)C)[nH]1 → C#CCc1ccc(P(C)C)[nH]1 + C (methane)	reverse of the exchange of groups with methane	-1.2	0.5
C#CCc1[nH]ccc1[N+](=O)[O-] + O (water) → C#CCc1ccc[nH]1 + O[N+](=O)[O-] (nitric acid)	reverse of the nitration of the aromatic ring with nitric acid	33.2	31.4
C#CC(Cl)c1ccc[nH]1 + Cl (hydrogen chloride) → C#CCc1ccc[nH]1 + ClCl (chlorine)	reverse of the chlorination of a saturated carbon	26.1	25.6
C#CCc1cc([N+](=O)[O-])c[nH]1 + O (water) → C#CCc1ccc[nH]1 + O[N+](=O)[O-] (nitric acid)	reverse of the nitration of the aromatic ring with nitric acid	31.3	29.8
C=CCc1ccc[nH]1 → C#CCc1ccc[nH]1 + [H][H] (hydrogen)	reverse of the hydrogenation of the C#C bond to C=C	41.1	32.4
C#Cc1[nH]c(C(C)(C)C)cc1Cl + Cl (hydrogen chloride) → C#Cc1ccc(C(C)(C)C)[nH]1 + ClCl (chlorine)	reverse of the chlorination of the aromatic ring	27.3	26.9
C=Cc1ccc(C(C)(C)C)[nH]1 → C#Cc1ccc(C(C)(C)C)[nH]1 + [H][H] (hydrogen)	reverse of the hydrogenation of the C#C bond to C=C	41.8	33.0
C#Cc1ccc(C)[nH]1 + CC(C)C (isobutane) → C#Cc1ccc(C(C)(C)C)[nH]1 + C (methane)	reverse of the exchange of groups with methane	-4.3	-2.0
C#Cc1[nH]c(C(C)(C)C)cc1[N+](=O)[O-] + O (water) → C#Cc1ccc(C(C)(C)C)[nH]1 + O[N+](=O)[O-] (nitric acid)	reverse of the nitration of the aromatic ring with nitric acid	29.0	27.6
C#Cc1[nH]c(C(F)(F)F)cc1Cl + Cl (hydrogen chloride) → C#Cc1ccc(C(F)(F)F)[nH]1 + ClCl (chlorine)	reverse of the chlorination of the aromatic ring	26.1	25.6
C#Cc1ccc(C)[nH]1 + FC(F)F (fluoroform) → C#Cc1ccc(C(F)(F)F)[nH]1 + C (methane)	reverse of the exchange of groups with methane	-3.0	-0.9
C#Cc1cc(Cl)c(C(F)(F)F)[nH]1 + Cl (hydrogen chloride) → C#Cc1ccc(C(F)(F)F)[nH]1 + ClCl (chlorine)	reverse of the chlorination of the aromatic ring	25.3	24.8
C#Cc1cc([N+](=O)[O-])c(C(F)(F)F)[nH]1 + O (water) → C#Cc1ccc(C(F)(F)F)[nH]1 + O[N+](=O)[O-] (nitric acid)	reverse of the nitration of the aromatic ring with nitric acid	25.0	23.3
C#Cc1ccc(CCl)[nH]1 + Cl (hydrogen chloride) → C#Cc1ccc(C)[nH]1 + ClCl (chlorine)	reverse of the chlorination of a saturated carbon	27.1	26.5
C#Cc1[nH]c(C)cc1[N+](=O)[O-] + O (water) → C#Cc1ccc(C)[nH]1 + O[N+](=O)[O-] (nitric acid)	reverse of the nitration of the aromatic ring with nitric acid	28.7	27.4
C#C (acetylene) + Cc1ccc(C)[nH]1 → C#Cc1ccc(C)[nH]1 + C (methane)	reverse of the exchange of groups with methane	-9.0	-9.1
C#Cc1cc([N+](=O)[O-])c(C2CCC2)[nH]1 + O (water) → C#Cc1ccc(C2CCC2)[nH]1 + O[N+](=O)[O-] (nitric acid)	reverse of the nitration of the aromatic ring with nitric acid	31.4	29.6
C=Cc1ccc(C2CCC2)[nH]1 → C#Cc1ccc(C2CCC2)[nH]1 + [H][H] (hydrogen)	reverse of the hydrogenation of the C#C bond to C=C	41.8	33.0
C#Cc1ccc(CCCC)[nH]1 → C#Cc1ccc(C2CCC2)[nH]1 + [H][H] (hydrogen)	reverse of the opening of the four-membered ring with hydrogen	33.9	26.8
C#Cc1ccc(C2(Cl)CCC2)[nH]1 + Cl (hydrogen chloride) → C#Cc1ccc(C2CCC2)[nH]1 + ClCl (chlorine)	reverse of the chlorination of a saturated carbon	32.4	31.4